## Conformers of CN1C[C@](Cl)([N+](=O)[O-])CC[C@H]1NOC#N (computed, gas phase, atoms numbered as in the SMILES, hydrogens last, ±0.4 kJ/mol)

conformer,shape,ΔE (kJ/mol)
1,C3-C4-N6-O7 -135°; C10-C11-N12-O13 -169°; C11-N12-O13-C14 -106°; C1 on N2 axial; Cl5 on C4 equatorial; N6 on C4 axial; N12 on C11 axial,0.00
2,C3-C4-N6-O7 30°; C10-C11-N12-O13 51°; C11-N12-O13-C14 112°; C1 on N2 equatorial; Cl5 on C4 axial; N6 on C4 equatorial; N12 on C11 equatorial,6.58
3,C3-C4-N6-O7 -148°; C10-C11-N12-O13 -160°; C11-N12-O13-C14 113°; C1 on N2 equatorial; Cl5 on C4 axial; N6 on C4 equatorial; N12 on C11 equatorial,7.87
4,C3-C4-N6-O7 -151°; C10-C11-N12-O13 -59°; C11-N12-O13-C14 -118°; C1 on N2 equatorial; Cl5 on C4 axial; N6 on C4 equatorial; N12 on C11 equatorial,8.00
5,C3-C4-N6-O7 -132°; C10-C11-N12-O13 63°; C11-N12-O13-C14 -115°; C1 on N2 axial; Cl5 on C4 equatorial; N6 on C4 axial; N12 on C11 axial,10.43